Isomers (calculated, isolated molecules, 298.15 K, ±0.5 kcal/mol)

C6H10O2S:

isomer: relative enthalpy (kcal/mol)
- C=C[C@H](S)OC(=O)CC: 0.0
- CC(=O)OC/C=C\CS: 0.1
- C[S@](=O)[C@H]1CCCC1=O: 8.7
- CS(=O)(=O)C1=CCCC1: 10.7
- C=C(C)/C=C/S(C)(=O)=O: 21.5
- CC(=O)C/C=C\[S@](C)=O: 24.4
- CS/C=C(/O)C[C@H]1CO1: 33.6
- C=C[C@H](O/C=C\O)SC: 34.0
- C=C(/C=C/[S@](C)=O)CO: 38.6
- CS/C=C\[C@H](O)[C@H]1CO1: 39.0
- C=C/C=C/OC[S@](C)=O: 47.6
- C[S@](=O)C1=C[C@H](CO)C1: 50.3

C13H14O2:

- C=CC[C@H]1COC(=O)[C@@H]1c1ccccc1: 0.0
- O=C(O)CCC=C=CCc1ccccc1: 12.8
- C#CC[C@H](Cc1ccc(C)cc1)C(=O)O: 14.4
- CC(=O)O/C=C\c1cccc(C2CC2)c1: 15.9
- C#Cc1c(C(=O)O)cccc1C(C)(C)C: 18.1
- COCc1ccc(Cc2ccccc2)o1: 19.2
- C=C(/C=C/Oc1ccccc1)CC(C)=O: 23.3
- COc1ccc(CC#CCC(C)=O)cc1: 41.9
- C#CCCC(=O)Cc1ccc(OC)cc1: 43.7
- CC#C[C@H](O)/C=C/c1ccc(OC)cc1: 55.8
- COc1ccc([C@H]2C=C2CC(C)=O)cc1: 57.6
- C#CC/C=C/[C@H](O)c1ccc(OC)cc1: 60.3